**Computed bond lengths and angles (gas phase, atoms numbered as in the SMILES, hydrogens last)**

C[C@H]1[C@H](NC(=O)Nc2nnn[nH]2)[C@H](O)CC[C@]1(S)Br

| bond | length (Å) |
| --- | --- |
| C1-C2 | 1.535 |
| C2-C3 | 1.544 |
| C3-N4 | 1.453 |
| N4-C5 | 1.349 |
| C5=O6 | 1.229 |
| C5-N7 | 1.378 |
| N7-C8 | 1.373 |
| C8:N9 | 1.312 |
| N9:N10 | 1.364 |
| N10:N11 | 1.284 |
| N11:N12 | 1.352 |
| C3-C13 | 1.535 |
| C13-O14 | 1.410 |
| C13-C15 | 1.514 |
| C15-C16 | 1.522 |
| C16-C17 | 1.525 |
| C17-S18 | 1.812 |
| C17-Br19 | 2.002 |
| C17-C2 | 1.544 |
| N12:C8 | 1.335 |

| angle | value (degrees) |
| --- | --- |
| C1-C2-C3 | 108.9 |
| C1-C2-C17 | 111.2 |
| C3-C2-C17 | 113.2 |
| C2-C3-N4 | 112.2 |
| C2-C3-C13 | 112.2 |
| N4-C3-C13 | 112.4 |
| C3-N4-C5 | 120.3 |
| N4-C5-O6 | 123.9 |
| N4-C5-N7 | 114.7 |
| O6-C5-N7 | 121.3 |
| C5-N7-C8 | 123.3 |
| N7-C8-N9 | 124.2 |
| N7-C8-N12 | 126.1 |
| N9-C8-N12 | 109.6 |

C[C@H]1[C@H](NC(=O)Nc2nnn[nH]2)[C@H](O)CC[C@@]1(S)Br

| bond | length (Å) |
| --- | --- |
| C1-C2 | 1.523 |
| C2-C3 | 1.539 |
| C3-N4 | 1.449 |
| N4-C5 | 1.352 |
| C5=O6 | 1.221 |
| C5-N7 | 1.385 |
| N7-C8 | 1.372 |
| C8:N9 | 1.312 |
| N9:N10 | 1.364 |
| N10:N11 | 1.284 |
| N11:N12 | 1.353 |
| C3-C13 | 1.523 |
| C13-O14 | 1.431 |
| C13-C15 | 1.517 |
| C15-C16 | 1.521 |
| C16-C17 | 1.525 |
| C17-S18 | 1.808 |
| C17-Br19 | 1.988 |
| C17-C2 | 1.537 |
| N12:C8 | 1.335 |

| angle | value (degrees) |
| --- | --- |
| C1-C2-C3 | 111.0 |
| C1-C2-C17 | 114.0 |
| C3-C2-C17 | 110.8 |
| C2-C3-N4 | 110.9 |
| C2-C3-C13 | 112.7 |
| N4-C3-C13 | 108.0 |
| C3-N4-C5 | 122.2 |
| N4-C5-O6 | 124.3 |
| N4-C5-N7 | 114.2 |
| O6-C5-N7 | 121.5 |
| C5-N7-C8 | 123.0 |
| N7-C8-N9 | 124.3 |
| N7-C8-N12 | 126.1 |
| N9-C8-N12 | 109.6 |

CC(=O)CCC(=O)C(=O)CCc1ccccc1

| bond | length (Å) |
| --- | --- |
| C1-C2 | 1.503 |
| C2=O3 | 1.212 |
| C2-C4 | 1.516 |
| C4-C5 | 1.514 |
| C5-C6 | 1.503 |
| C6=O7 | 1.212 |
| C6-C8 | 1.536 |
| C8=O9 | 1.211 |
| C8-C10 | 1.505 |
| C10-C11 | 1.539 |
| C11-C12 | 1.506 |
| C12:C13 | 1.394 |
| C13:C14 | 1.393 |
| C14:C15 | 1.389 |
| C15:C16 | 1.392 |
| C16:C17 | 1.389 |
| C17:C12 | 1.396 |

| angle | value (degrees) |
| --- | --- |
| C1-C2-O3 | 122.2 |
| C1-C2-C4 | 116.4 |
| O3-C2-C4 | 121.4 |
| C2-C4-C5 | 112.7 |
| C4-C5-C6 | 111.4 |
| C5-C6-O7 | 123.7 |
| C5-C6-C8 | 116.6 |
| O7-C6-C8 | 119.6 |
| C6-C8-O9 | 118.4 |
| C6-C8-C10 | 117.6 |
| O9-C8-C10 | 124.0 |
| C8-C10-C11 | 112.3 |
| C10-C11-C12 | 111.9 |
| C11-C12-C13 | 120.4 |

C#Cc1cc(C#N)no1

| bond | length (Å) |
| --- | --- |
| C1#C2 | 1.205 |
| C2-C3 | 1.413 |
| C3:C4 | 1.359 |
| C4:C5 | 1.416 |
| C5-C6 | 1.429 |
| C6#N7 | 1.156 |
| C5:N8 | 1.316 |
| N8:O9 | 1.373 |
| O9:C3 | 1.354 |

| angle | value (degrees) |
| --- | --- |
| C1-C2-C3 | 179.4 |
| C2-C3-C4 | 132.6 |
| C2-C3-O9 | 117.5 |
| C4-C3-O9 | 109.9 |
| C3-C4-C5 | 102.9 |
| C4-C5-C6 | 127.6 |
| C4-C5-N8 | 112.4 |
| C6-C5-N8 | 120.0 |
| C5-C6-N7 | 177.5 |
| C5-N8-O9 | 105.4 |
| N8-O9-C3 | 109.4 |

CC(C)[C@H](C#N)CBr

| bond | length (Å) |
| --- | --- |
| C1-C2 | 1.523 |
| C2-C3 | 1.523 |
| C2-C4 | 1.540 |
| C4-C5 | 1.470 |
| C5#N6 | 1.157 |
| C4-C7 | 1.527 |
| C7-Br8 | 1.939 |

| angle | value (degrees) |
| --- | --- |
| C1-C2-C3 | 111.1 |
| C1-C2-C4 | 110.1 |
| C3-C2-C4 | 112.4 |
| C2-C4-C5 | 110.5 |
| C2-C4-C7 | 115.2 |
| C5-C4-C7 | 107.0 |
| C4-C5-N6 | 178.4 |
| C4-C7-Br8 | 111.4 |

C[P@H]F

| bond | length (Å) |
| --- | --- |
| C1-P2 | 1.823 |
| P2-F3 | 1.605 |

| angle | value (degrees) |
| --- | --- |
| C1-P2-F3 | 99.4 |